Calculated conformers (isolated molecules, atoms numbered as in the SMILES, hydrogens last, ±0.004 eV)

CCOB(OC)[C@H]1CC[C@](N)(NC(C)=O)S1

conformer: shape, ΔE (eV)
1: C1-C2-O3-B4 179°; C2-O3-B4-O5 3°; O3-B4-O5-C6 -180°; O3-B4-C7-C8 -14°; C9-C10-N11-H30 64°; hydrogen bond N11-H···O15 2.17 Å, 0.000
2: C1-C2-O3-B4 -92°; C2-O3-B4-O5 178°; O3-B4-O5-C6 3°; O3-B4-C7-C8 170°; C9-C10-N11-H30 -69°; hydrogen bond N11-H···O15 2.23 Å, 0.004
3: C1-C2-O3-B4 -87°; C2-O3-B4-O5 3°; O3-B4-O5-C6 -175°; O3-B4-C7-C8 -22°; C9-C10-N11-H30 64°; hydrogen bond N11-H···O15 2.14 Å, 0.011
4: C1-C2-O3-B4 176°; C2-O3-B4-O5 4°; O3-B4-O5-C6 -177°; O3-B4-C7-C8 -4°; C9-C10-N11-H30 -75°, 0.037
5: C1-C2-O3-B4 175°; C2-O3-B4-O5 0°; O3-B4-O5-C6 -180°; O3-B4-C7-C8 -104°; C9-C10-N11-H30 75°, 0.106

C[C@H](c1ccccc1)[C@H]1CCCNC1

1: C1-C2-C3-C4 -64°; C1-C2-C9-C10 -179°; C2 on C9 equatorial, 0.000
2: C1-C2-C3-C4 -62°; C1-C2-C9-C10 -177°; C2 on C9 equatorial, 0.031
3: C1-C2-C3-C4 -46°; C1-C2-C9-C10 63°; C2 on C9 equatorial, 0.039
4: C1-C2-C3-C4 152°; C1-C2-C9-C10 -64°; C2 on C9 equatorial, 0.061
5: C1-C2-C3-C4 -28°; C1-C2-C9-C10 -62°; C2 on C9 equatorial, 0.082

ClC[C@H]1CCC=C1C1CC1

1: Cl1-C2-C3-C4 -56°; C6-C7-C8-C9 17°, 0.000
2: Cl1-C2-C3-C4 166°; C6-C7-C8-C9 19°, 0.060
3: Cl1-C2-C3-C4 178°; C6-C7-C8-C9 -93°, 0.076
4: Cl1-C2-C3-C4 174°; C6-C7-C8-C9 0°, 0.085
5: Cl1-C2-C3-C4 151°; C6-C7-C8-C9 147°, 0.182

CCCc1nc(C)cnc1C#CC(=O)O

1: C1-C2-C3-C4 -67°; C2-C3-C4-N5 -75°; C12-C13-O15-H27 180°, 0.000
2: C1-C2-C3-C4 180°; C2-C3-C4-N5 -92°; C12-C13-O15-H27 180°, 0.007
3: C1-C2-C3-C4 63°; C2-C3-C4-N5 -99°; C12-C13-O15-H27 -180°, 0.039
4: C1-C2-C3-C4 -179°; C2-C3-C4-N5 92°; C12-C13-O15-H27 180°, 0.042
5: C1-C2-C3-C4 -66°; C2-C3-C4-N5 -75°; C12-C13-O15-H27 -180°, 0.051